# Calculated enthalpies of homolysis of Oc1ccc(C2CC2)s1 (isolated molecules, 298.15 K, ±2 kJ/mol)

bond	radicals formed	enthalpy of homolysis (kJ/mol)
O-H	[O]c1ccc(C2CC2)s1 + [H]	286
C-H	Oc1ccc([C]2CC2)s1 + [H]	394
C-H	Oc1ccc(C2[CH]C2)s1 + [H]	455
C-O	[OH] + [c]1ccc(C2CC2)s1	461
C-H	Oc1c[c]c(C2CC2)s1 + [H]	481
C-H	Oc1[c]cc(C2CC2)s1 + [H]	486
C-C	Oc1cc[c]s1 + [CH]1CC1	491